## Calculated heats of reaction (gas phase, 298.15 K, ±0.6 kcal/mol)

| reaction | ΔH (kcal/mol) |
| --- | --- |
| CC(=O)NC1CCCO1 + chlorine (ClCl) ⇌ O=C(CCl)NC1CCCO1 + hydrogen chloride (Cl) | -27.0 |